## Geometry and vibrations, calculated (gas phase, Å, at the energy minimum)

### CC(=O)N(c1cnc(Cc2ccno2)o1)C(C)(C)C, C13H17N3O3

36
C13H17N3O3
H 2.655 1.034 -0.047
C -0.125 -1.570 -1.372
C 0.764 -0.217 -3.927
H 0.971 -0.132 3.946
H 1.641 -0.212 -3.306
H 1.260 1.551 -0.988
C 0.543 0.438 -5.166
H -1.431 2.308 2.379
C 0.130 0.555 3.851
H -2.278 1.086 1.412
C -1.771 1.277 2.358
C 0.446 -0.523 0.428
H -0.555 0.371 4.679
H -1.945 -1.609 -2.465
C 1.243 -1.597 0.244
H 2.250 2.763 -0.145
C 1.844 1.758 -0.092
H 2.053 -1.935 0.865
C -1.137 -1.118 2.537
N 0.868 -2.262 -0.916
H -2.487 1.128 3.167
O -1.257 -0.645 -4.721
O -0.454 -0.496 -0.620
C -0.603 0.310 2.535
H -1.675 -1.354 1.619
C -0.401 -0.876 -3.713
H -0.751 -2.824 -2.931
C -0.882 -1.785 -2.631
H -0.340 -1.846 2.673
N -0.646 0.196 -5.651
C 0.984 1.684 1.148
H 0.496 1.575 3.916
N 0.358 0.468 1.390
H -1.833 -1.214 3.369
O 0.859 2.633 1.894
H 1.206 1.078 -5.723

Harmonic vibrations (cm^-1): 18, 23, 30, 33, 74, 91, 98, 123, 161, 198, 211, 229, 244, 251, 283, 294, 326, 328, 356, 363, 400, 418, 426, 454, 506, 515, 616, 630, 634, 640, 672, 712, 741, 801, 810, 818, 864, 910, 917, 924, 932, 941, 943, 947, 951, 969, 989, 1014, 1019, 1047, 1059, 1062, 1063, 1072, 1140, 1195, 1212, 1235, 1242, 1249, 1271, 1279, 1317, 1329, 1351, 1365, 1400, 1402, 1406, 1414, 1430, 1469, 1478, 1479, 1493, 1493, 1501, 1504, 1517, 1519, 1533, 1616, 1640, 1671, 1755, 3039, 3041, 3045, 3054, 3072, 3110, 3112, 3123, 3124, 3128, 3130, 3156, 3166, 3172, 3254, 3272, 3279
Zero-point energy: 768 kJ/mol
Entropy at 298.15 K (vibrations below 60 cm^-1 counted as 60): 579.9 J/(mol K)
Rotational constants (GHz): 0.759, 0.207, 0.191

### C=C/C=C(\C(=O)[N+](=O)[O-])C1CC1, C8H9NO3

21
C8H9NO3
H 0.672 0.438 2.124
C 1.926 1.237 0.499
H 2.913 -0.444 1.586
H 2.365 -0.848 -0.105
O -0.204 -1.981 2.666
C -0.848 0.685 -0.671
H -0.428 1.682 -0.753
H 1.822 1.543 -0.531
C -0.757 -1.498 0.448
C -1.952 0.404 -1.565
C 2.269 -0.201 0.755
C -0.268 -0.125 0.245
O -1.656 -2.095 -0.059
H -2.411 -0.572 -1.538
C 0.888 0.318 1.071
H -1.942 2.328 -2.442
O 0.834 -3.096 1.105
C -2.395 1.345 -2.411
N 0.046 -2.260 1.505
H -3.216 1.153 -3.085
H 2.341 1.986 1.156

Harmonic vibrations (cm^-1): 16, 65, 81, 107, 147, 153, 164, 233, 252, 295, 341, 362, 434, 454, 534, 615, 665, 737, 784, 807, 834, 847, 895, 937, 947, 963, 976, 1028, 1038, 1063, 1090, 1098, 1138, 1178, 1203, 1225, 1253, 1320, 1341, 1402, 1417, 1456, 1474, 1516, 1604, 1624, 1668, 1810, 3148, 3150, 3151, 3155, 3167, 3228, 3238, 3250, 3251
Zero-point energy: 421 kJ/mol
Entropy at 298.15 K (vibrations below 60 cm^-1 counted as 60): 454.4 J/(mol K)
Rotational constants (GHz): 1.280, 0.743, 0.523

### COC(=O)COC(=O)[C@H](O)Cc1ccccc1, C12H14O5

31
C12H14O5
C -1.208 -1.252 -1.104
H 2.159 3.495 -0.072
O 0.003 2.253 0.724
H 2.882 4.509 1.209
O -0.259 -3.048 1.016
C -1.864 -1.367 0.244
H -0.795 0.846 -0.929
C -0.898 -1.844 1.346
H -0.338 -3.170 -3.772
H 0.321 1.010 -3.119
C -1.070 -2.379 -1.918
C -0.700 -0.033 -1.552
C 0.591 1.179 2.805
O 1.785 2.964 1.898
H 1.565 0.761 3.045
H -2.292 -0.410 0.546
H 0.189 1.696 3.673
H 0.561 -0.998 -4.549
H -2.671 -2.099 0.202
C 1.999 3.966 0.893
H -1.470 -2.022 2.256
H -1.464 -3.328 -1.579
O 1.252 -0.774 1.194
H 1.139 4.627 0.834
C 0.070 -1.070 -3.588
C -0.066 0.058 -2.786
C 0.138 -0.783 1.646
C 0.737 2.169 1.671
H 0.476 -2.827 0.433
O -0.338 0.157 2.486
C -0.435 -2.289 -3.152

Harmonic vibrations (cm^-1): 18, 32, 39, 58, 71, 91, 107, 147, 164, 168, 217, 245, 254, 296, 311, 360, 368, 383, 415, 448, 496, 536, 580, 614, 629, 687, 715, 726, 754, 781, 824, 867, 887, 920, 936, 951, 994, 996, 1008, 1018, 1021, 1052, 1060, 1096, 1101, 1130, 1172, 1187, 1203, 1209, 1211, 1224, 1239, 1269, 1270, 1307, 1330, 1347, 1372, 1385, 1422, 1456, 1472, 1483, 1485, 1490, 1498, 1508, 1536, 1633, 1655, 1804, 1820, 3053, 3069, 3094, 3095, 3107, 3154, 3154, 3177, 3183, 3187, 3193, 3202, 3207, 3781
Zero-point energy: 653 kJ/mol
Entropy at 298.15 K (vibrations below 60 cm^-1 counted as 60): 549.3 J/(mol K)
Rotational constants (GHz): 0.705, 0.325, 0.248

### C[Si](C)(C)[C@H]1CS[C@H](N)O1, C6H15NOSSi

25
C6H15NOSSi
C -1.637 1.899 -0.994
H 3.392 -2.028 0.009
H -2.343 -0.030 1.552
H -2.612 1.895 -1.483
C -0.975 -0.875 -2.133
H 1.353 0.631 -0.561
N 3.420 -1.172 0.547
C 0.631 0.265 0.186
H -0.083 0.984 2.112
H -1.946 -0.966 -2.623
C 0.749 1.139 1.425
H -0.280 -0.434 -2.849
H 0.830 2.195 1.175
H 3.566 -0.383 -0.068
H -0.932 2.389 -1.667
C 2.232 -1.021 1.323
H -1.892 -1.616 0.926
H 2.171 -1.840 2.035
O 1.002 -1.049 0.609
H -1.722 2.510 -0.094
H -0.620 -1.878 -1.894
S 2.299 0.592 2.192
Si -1.096 0.158 -0.587
H -3.252 -0.737 0.219
C -2.253 -0.627 0.644

Harmonic vibrations (cm^-1): 35, 80, 88, 102, 140, 156, 164, 175, 182, 193, 224, 274, 314, 336, 382, 443, 515, 584, 628, 680, 690, 705, 708, 746, 758, 766, 795, 826, 867, 867, 882, 910, 957, 1012, 1045, 1113, 1162, 1179, 1215, 1288, 1289, 1296, 1298, 1330, 1343, 1414, 1457, 1460, 1461, 1468, 1471, 1477, 1481, 1644, 2955, 3026, 3029, 3031, 3060, 3109, 3109, 3111, 3112, 3113, 3118, 3121, 3126, 3508, 3610
Zero-point energy: 546 kJ/mol
Entropy at 298.15 K (vibrations below 60 cm^-1 counted as 60): 483.8 J/(mol K)
Rotational constants (GHz): 1.656, 0.598, 0.530

### C[Si](C)(C)[C@H]1CS[C@@H](N)O1, C6H15NOSSi

25
C6H15NOSSi
C -0.470 -0.941 -2.370
H 2.541 2.762 0.981
H -1.392 1.110 -0.105
H -0.381 -1.910 -2.863
H 2.118 -1.195 -0.369
C -0.515 0.628 1.787
H -2.714 -1.695 -0.074
O 0.657 1.369 -0.130
H -1.518 0.448 2.168
H 2.134 3.534 -0.421
H 0.322 -0.294 -2.748
H -1.428 -0.506 -2.659
H -0.153 3.248 0.003
H -1.673 -2.264 1.233
Si -0.341 -1.117 -0.519
C -1.747 -2.148 0.150
C -0.484 0.605 0.257
C 1.307 -1.845 -0.040
S 0.035 2.301 2.228
H 0.172 -0.100 2.217
H 1.447 -2.823 -0.502
C 0.595 2.633 0.508
H -1.740 -3.146 -0.290
H 1.394 -1.972 1.040
N 1.834 3.318 0.520

Harmonic vibrations (cm^-1): 36, 75, 84, 122, 138, 154, 161, 173, 184, 192, 222, 257, 308, 338, 366, 480, 501, 542, 628, 679, 692, 704, 707, 729, 753, 766, 806, 814, 866, 867, 885, 919, 994, 1015, 1062, 1137, 1158, 1224, 1234, 1288, 1289, 1294, 1296, 1322, 1352, 1423, 1457, 1460, 1461, 1469, 1471, 1478, 1490, 1652, 2957, 3027, 3030, 3031, 3045, 3061, 3110, 3111, 3112, 3113, 3119, 3121, 3123, 3513, 3610
Zero-point energy: 546 kJ/mol
Entropy at 298.15 K (vibrations below 60 cm^-1 counted as 60): 484.7 J/(mol K)
Rotational constants (GHz): 1.676, 0.590, 0.517

### NCC[C@H]([SiH3])CC=O, C5H13NOSi

21
C5H13NOSi
H -0.636 -1.374 1.245
H 0.694 1.355 1.420
O 3.088 -0.476 -0.922
H 0.206 -1.692 -0.796
H -1.016 1.439 -2.543
C 0.632 0.352 0.990
H -0.174 -0.592 2.748
H 1.595 -0.124 1.186
H 0.389 -0.826 -2.288
H 1.132 1.207 -0.895
H -2.316 0.070 -1.130
H -1.685 1.177 2.191
Si -1.263 1.103 -1.114
H 2.423 -2.175 -1.753
C -0.472 -0.401 1.713
C 0.730 -0.842 -1.245
H -2.514 -0.188 1.881
N -1.715 0.360 1.596
H -1.707 2.346 -0.458
C 0.415 0.469 -0.523
C 2.194 -1.191 -1.303

Harmonic vibrations (cm^-1): 43, 76, 122, 154, 164, 212, 229, 274, 309, 362, 414, 520, 572, 646, 666, 719, 792, 828, 877, 893, 930, 937, 973, 979, 1006, 1017, 1051, 1074, 1131, 1176, 1192, 1241, 1288, 1332, 1345, 1378, 1388, 1416, 1423, 1449, 1495, 1519, 1658, 1781, 2179, 2248, 2262, 2915, 3003, 3006, 3024, 3035, 3047, 3067, 3079, 3507, 3596
Zero-point energy: 461 kJ/mol
Entropy at 298.15 K (vibrations below 60 cm^-1 counted as 60): 415.9 J/(mol K)
Rotational constants (GHz): 2.361, 1.091, 0.852